Isomers of C9H12O2, calculated (isolated molecules, 298.15 K, ±0.2 kcal/mol):

isomer,relative enthalpy (kcal/mol)
CC(=O)O[C@H]1C=C[C@H](C)C=C1,0.0
CC(=O)O[C@H]1C=C[C@@H](C)C=C1,0.1